# Geometry, computed (gas phase, Å, at the energy minimum)

## O=S(=O)(Nc1ccccc1O)c1nc[nH]n1, C8H8N4O3S

Rotational constants (GHz): 0.758, 0.417, 0.345

24
C8H8N4O3S
C 1.65 2.35 -1.31
O -0.89 1.55 1.41
C -2.37 -2.03 -0.08
H 0.84 -0.01 2.20
H -0.45 -2.85 0.42
H 2.69 1.89 -3.11
H -3.27 1.20 0.48
S 2.07 -0.91 0.61
N 2.59 0.39 -1.72
H 1.34 3.36 -1.48
H -4.19 -0.93 -0.41
O 1.97 -2.10 -0.16
N 2.36 1.63 -2.20
C -0.58 -0.78 0.91
C 2.01 0.44 -0.54
N 1.42 1.62 -0.24
C -2.67 0.31 0.45
C -3.18 -0.89 -0.05
C -1.08 -1.98 0.41
N 0.72 -0.72 1.49
H -2.76 -2.95 -0.48
O 3.16 -0.66 1.48
H -0.02 1.72 0.99
C -1.37 0.37 0.91

## OCOc1nnn(B(O)O)n1, C2H5BN4O4

Rotational constants (GHz): 3.586, 0.569, 0.504

16
C2H5BN4O4
H 0.45 -3.06 -2.46
H 2.33 -1.20 -1.58
N 0.94 0.56 0.95
H -2.64 1.66 0.66
H 1.09 -2.84 -0.80
N 1.12 -0.40 0.09
C -0.07 -0.59 -0.53
O -0.29 -1.49 -1.48
H -0.76 3.34 2.97
O -2.30 2.25 1.34
O 1.90 -1.69 -2.29
B -1.00 2.00 1.61
N -0.33 0.93 0.84
N -1.01 0.22 -0.09
O -0.26 2.66 2.51
C 0.83 -2.35 -1.74